## Computed isomers of C5H14N2Si (gas phase, 298.15 K, ±0.008 eV)

isomer: enthalpy above the lowest of these (eV)
- C/N=N/C[Si](C)(C)C: 0.000
- C/N=N\C[Si](C)(C)C: 0.351